## Reaction enthalpies from bond strengths (computed, gas phase, 298.15 K, bond dissociation enthalpies in kJ/mol, machine-learned potential, ±2 kJ/mol)

C#CCCC(=O)CCN + C → C#CCCC(C)=O + CCN
Broken: C-C in C#CCCC(=O)CCN 360, C-H in C 438
Formed: C-C in C#CCCC(C)=O 355, C-H in CCN 426
ΔH = 798 - 781 = 17 kJ/mol